## Geometry (calculated, isolated molecules, Å, at the energy minimum)

### CC1(N(C(=O)CBr)[C@@H](CN[C@H]2CCCOC2)c2cnc[nH]2)COC1, C16H25BrN4O3

Rotational constants (GHz): 0.267, 0.147, 0.124

49
CC1(N(C(=O)CBr)[C@@H](CN[C@H]2CCCOC2)c2cnc[nH]2)COC1 C16H25BrN4O3
H 1.5220 3.8802 0.3640
C 0.7449 0.6508 4.0924
H 0.2943 4.3653 -0.8537
O -0.0282 -2.5634 -2.8795
N -0.8524 -1.0473 -0.1216
H 2.9550 -0.0223 1.9567
C 0.1105 -2.9174 -1.5151
H -0.2261 0.8880 4.4939
H 1.0686 -1.4505 0.7518
H -3.1876 -3.5141 -3.1833
H -0.6676 -4.2989 -3.7968
H -0.3391 -1.6498 1.7951
H -1.0340 2.0400 -1.6186
C 1.0762 0.4190 2.7822
C -0.2236 2.5134 0.3312
H -3.2119 -2.3140 -0.9934
H 1.3313 2.7160 -1.6913
C 1.8878 1.7972 -1.5733
H 2.9410 1.9407 -1.7803
H -0.4981 -0.4518 -0.8648
C 0.4583 3.8795 0.1085
C -1.0753 -2.3725 -0.6951
C 0.2311 0.3740 1.5531
H -2.2837 -1.3736 -2.1509
H -2.0154 3.1547 -0.6509
N 1.8497 0.5376 4.9017
C -1.3866 2.2652 -0.6116
H 0.1849 -4.0074 -1.4189
C 2.8353 0.2408 4.0849
C -0.6767 3.1696 1.6531
C 0.0827 -1.0421 0.9924
C -1.0608 -3.3214 -3.4985
H -1.2664 -3.0556 0.1377
H -1.7354 3.0911 1.8979
N 0.6377 1.3425 0.5044
C -2.2797 -3.4777 -2.5823
H -0.0573 2.9019 2.5102
H -1.9820 1.4211 -0.2642
O -0.3325 4.4735 1.1454
H -0.7715 0.6870 1.8474
H -1.3244 -2.7681 -4.3983
H 1.0509 -2.4833 -1.1778
O 2.5629 0.2281 0.0506
H -2.2267 -4.4187 -2.0307
H 3.8605 0.0867 4.3728
C 1.7311 1.0815 -0.2492
C -2.3075 -2.3165 -1.5993
Br 1.2120 0.5725 -2.9255
N 2.4219 0.1487 2.7975

### CC#C/C=N\C(=O)C[S@@](C)=O, C7H9NO2S

Rotational constants (GHz): 1.129, 0.917, 0.573

20
CC#C/C=N\C(=O)C[S@@](C)=O C7H9NO2S
H -0.4122 -2.2716 1.6366
N -0.5133 0.5806 -2.5810
H -0.9720 -3.7609 0.8496
H -1.4595 -1.0158 -3.3882
H 1.9213 2.3971 0.6511
H -0.7186 2.3431 -0.0103
C -0.6428 -1.5325 -1.4559
O 1.3763 1.4351 -1.6254
C 0.2217 1.1033 -1.5026
C 1.3719 2.1022 1.5432
H 0.7432 -3.3297 0.8136
H 2.0518 1.8708 2.3589
C -0.2701 -2.9328 0.7814
C -0.5268 1.2881 -0.2022
C -0.8912 -0.6412 -2.5441
H -1.4589 0.7305 -0.1689
O -0.4763 0.3566 2.2797
H 0.6573 2.8639 1.8496
C -0.4749 -2.1856 -0.4510
S 0.4731 0.5988 1.1659

### O=C(Cc1ccoc1)[C@@H]1CCCCNC1, C12H17NO2

Rotational constants (GHz): 1.352, 0.301, 0.285

32
O=C(Cc1ccoc1)[C@@H]1CCCCNC1 C12H17NO2
C -1.7299 -0.0680 -0.5062
C 4.1145 2.0799 -0.6407
O 0.1095 1.0999 1.8186
N -0.3889 -2.5619 -0.0812
H -1.9200 -0.6367 -1.4167
H -2.0365 0.9612 -0.7123
H -3.5706 -0.1822 0.5863
H 0.1621 -1.2666 1.5012
H 5.1731 1.9718 -0.4961
H -1.2365 -2.8967 1.8310
C 0.1231 1.1273 0.6061
C 3.0644 2.1613 0.2096
C 0.2859 -1.3662 0.4177
C 1.8952 2.3070 -0.6129
H 0.2779 -3.3175 -0.1278
C -1.5056 -2.9734 0.7671
H 0.2874 0.0445 -1.2095
H -3.1426 -2.3906 -0.4799
H 3.0984 2.1225 1.2846
H -0.1861 2.5351 -0.9939
C 2.3454 2.2931 -1.8924
H -2.1560 -0.3751 1.5960
C -2.7641 -2.1577 0.5183
C -0.2104 -0.0816 -0.2455
H 0.3530 3.2405 0.5459
H 1.8496 2.3730 -2.8427
C -2.5831 -0.6444 0.6261
H 1.3561 -1.4561 0.2266
O 3.6975 2.1592 -1.9319
C 0.4789 2.4037 -0.1392
H -3.5225 -2.4830 1.2342
H -1.7192 -4.0225 0.5595

### CC(=O)[C@@H](C)c1nc(C)[nH]c1O[C@@H](P(C)C)[Si](C)(C)C, C14H27N2O2PSi

Rotational constants (GHz): 0.381, 0.230, 0.199

47
CC(=O)[C@@H](C)c1nc(C)[nH]c1O[C@@H](P(C)C)[Si](C)(C)C C14H27N2O2PSi
H 0.3488 -0.6283 3.4589
C -0.9522 -1.5391 2.0101
C -4.3637 1.9016 0.9354
H 1.1534 -1.0311 1.9440
H -3.0337 -2.3972 0.4978
C -2.2808 -3.1830 0.5509
C -1.5126 -0.2679 1.4385
H -2.5863 -3.8675 1.3445
H 4.3927 2.1761 -1.4284
H -1.7577 -0.6453 -3.1548
H -4.3255 2.8461 1.4783
H -1.7536 2.5750 0.0784
C 0.4108 -1.3667 2.6615
H -4.6473 2.1137 -0.0952
H -1.9826 -0.0769 -1.4890
H 3.4229 -1.9261 -0.6493
C -3.0661 1.1805 1.0076
C 3.3798 0.7502 1.2607
H -1.2293 -1.6552 -1.8108
P 0.3671 0.0966 -2.2978
C -0.0683 1.8550 -2.5979
H 2.8009 2.8801 -1.1548
C 3.3204 1.9902 -1.5131
H -0.7771 2.2364 -1.8651
H 0.8246 2.4758 -2.5840
N -1.9010 1.6803 0.5092
O 0.3541 1.0561 0.3815
C -1.3190 -0.6258 -2.1563
H 3.4086 -1.1952 -2.2544
H 0.7563 -2.3112 3.0790
H 3.0909 1.8574 -2.5710
Si 2.8683 0.4776 -0.5128
H 3.2423 -0.1471 1.8645
H -2.2120 -3.7281 -0.3859
C -0.9053 0.7629 0.7667
H 2.8002 1.5540 1.7149
C 3.6986 -1.0353 -1.2159
C -0.9435 -2.5990 0.9143
H 0.8788 -0.8885 -0.1978
C 0.9937 0.1399 -0.5608
H 4.4358 1.0228 1.3066
N -2.8671 0.0081 1.5590
H -5.1270 1.2739 1.3850
O 0.0812 -2.9328 0.3552
H -0.5194 1.9291 -3.5872
H -1.6834 -1.8591 2.7563
H 4.7844 -0.9327 -1.1764

### CC(=O)[C@@H](C)c1nc(C)[nH]c1O[C@H](P(C)C)[Si](C)(C)C, C14H27N2O2PSi

Rotational constants (GHz): 0.379, 0.212, 0.194

47
CC(=O)[C@@H](C)c1nc(C)[nH]c1O[C@H](P(C)C)[Si](C)(C)C C14H27N2O2PSi
H 2.1285 1.7935 -3.3695
C 2.6855 1.0416 -2.8110
H -0.0410 2.6065 3.5841
C -0.7270 -0.9692 1.8105
H 3.1588 1.5315 -1.9587
H 1.7753 -0.9331 4.1848
H -0.2040 1.8108 -3.4892
H -1.1754 1.8623 2.4413
O 1.6623 1.5115 2.0433
H 3.4783 -2.0388 -2.1067
C 0.3728 0.1385 -0.9392
H -2.9330 -1.5929 -0.3644
H 0.9705 0.3953 -0.0563
H -0.8837 1.0686 3.9742
O -0.3635 -1.1001 -0.6661
C 0.3262 2.9515 -0.8572
C 0.7582 -1.1851 -3.7145
H 0.2388 -0.4581 -4.3373
H 0.0205 -1.0017 4.4515
N -2.3949 -1.4403 0.4689
C 0.5962 -0.5927 2.3999
H 1.1538 2.9499 -1.5652
H 1.3924 -0.8995 1.7193
H -4.5004 -2.7837 1.8840
C -0.4112 1.6621 3.1957
H 2.1198 -2.5113 -1.0803
H 0.8355 -2.3333 3.6466
P -0.8260 1.5434 -1.1017
C -4.2378 -1.7572 2.1402
C -1.0568 -1.1310 0.4929
H 3.4806 0.6708 -3.4611
H 0.0309 -1.9185 -3.3647
C -1.1185 1.6703 -2.9129
C 0.8232 -1.2510 3.7618
H 0.7263 2.9213 0.1562
H -4.9445 -1.0916 1.6449
H 3.2185 -1.2309 -0.5602
H -1.6293 0.7746 -3.2648
H 1.4827 -1.7068 -4.3425
H -0.2344 3.8782 -0.9780
C 2.7129 -1.6639 -1.4251
C -2.8354 -1.4443 1.7593
C 0.7119 0.9213 2.5198
H -1.7770 2.5208 -3.0906
N -1.8596 -1.1591 2.5870
H -4.3354 -1.6326 3.2143
Si 1.6280 -0.3975 -2.2630

### O=C(O[C@@H]1NCC[C@@H]1CCO)c1ccc2cnccc2c1, C16H18N2O3

Rotational constants (GHz): 0.561, 0.161, 0.151

39
O=C(O[C@@H]1NCC[C@@H]1CCO)c1ccc2cnccc2c1 C16H18N2O3
C 0.5552 -1.4094 -3.6115
C 0.8688 -0.7958 2.9850
H 1.9326 -0.8072 3.1707
H -1.2571 -0.0725 0.4229
H -5.1851 -1.0687 3.0434
C -1.8728 -0.7276 2.3934
H 1.2166 -1.2542 -4.4703
H -0.2758 -2.0428 -3.9329
C -3.2696 -0.7140 2.1710
H -0.6262 -0.2430 -2.2668
H 1.0613 3.3505 -0.6481
H -0.4316 2.2734 -2.0396
C 1.0962 0.9391 -2.7798
C -4.1138 -1.0717 3.1879
C -2.3984 -1.4667 4.6408
N -3.6926 -1.4494 4.4261
H 0.3003 -1.4503 4.9353
C 0.4181 -0.4025 1.7009
C 1.5594 3.0049 -1.5569
N 2.5317 1.9380 -1.2921
C -0.0335 -1.1482 3.9515
C 0.5459 2.3507 -2.5156
H 1.6022 -2.8703 -2.8512
O 1.2652 -2.0277 -2.5444
C 1.4505 -0.0231 0.6934
H 2.6163 -0.1297 -1.5632
C 1.9081 0.6882 -1.5178
C -0.9239 -0.3706 1.4068
O 2.6379 -0.0318 0.9299
H 3.0157 1.9918 -0.4093
O 0.9232 0.3361 -0.4751
H -2.0713 -1.7692 5.6301
H -3.6633 -0.4236 1.2066
H 0.4225 2.9145 -3.4380
C -1.4214 -1.1183 3.6735
H 1.8241 0.9839 -3.5934
H -0.6005 0.3374 -3.9258
C 0.0214 -0.0785 -3.1290
H 2.0634 3.8580 -2.0081